Geometry (calculated, isolated molecules, Å, at the energy minimum)

CCNC(=O)[C@H](C)N(C)C, C7H16N2O:

26
C7H16N2O
C 0.180 0.008 3.389
C -0.488 1.047 2.501
N -0.468 0.672 1.102
C 0.591 0.950 0.311
O 1.551 1.617 0.665
C 0.463 0.434 -1.122
C -0.205 1.531 -1.943
N -0.273 -0.831 -1.147
C 0.556 -1.882 -0.568
C -0.676 -1.228 -2.487
H -0.334 -0.951 3.319
H 1.216 -0.129 3.084
H 0.168 0.327 4.431
H -1.526 1.200 2.796
H 0.032 1.998 2.584
H -1.130 0.011 0.727
H 1.492 0.298 -1.482
H -1.254 1.630 -1.665
H -0.139 1.332 -3.010
H 0.299 2.475 -1.743
H 1.459 -2.065 -1.167
H -0.014 -2.808 -0.510
H 0.867 -1.604 0.438
H -1.390 -0.522 -2.899
H 0.179 -1.307 -3.175
H -1.157 -2.203 -2.432

Rotational constants (GHz): 2.009, 0.854, 0.718

C=C(C)/C(=C\C(N)=O)C1CC1, C9H13NO:

24
C9H13NO
C 0.591 -0.414 2.278
C 0.594 0.183 1.082
C 1.436 1.385 0.770
C -0.200 -0.373 -0.052
C -1.449 -0.004 -0.377
C -2.318 1.043 0.222
N -1.977 1.570 1.430
O -3.300 1.428 -0.392
C 0.563 -1.363 -0.863
C 1.365 -0.885 -2.055
C 0.165 -1.767 -2.249
H -0.016 -1.289 2.466
H 1.206 -0.043 3.086
H 2.128 1.160 -0.042
H 2.008 1.700 1.641
H 0.804 2.212 0.442
H -1.927 -0.465 -1.230
H -1.299 1.116 2.015
H -2.646 2.195 1.842
H 1.052 -2.123 -0.266
H 1.254 0.153 -2.329
H 2.348 -1.304 -2.207
H 0.332 -2.797 -2.525
H -0.712 -1.318 -2.686

Rotational constants (GHz): 1.377, 0.869, 0.626

CC(=O)N[C@H]1CC[C@@H]2CCCCCC[C@H]2C1, C14H25NO:

41
C14H25NO
C -2.554 -2.587 4.177
C -2.419 -2.178 2.730
O -2.730 -2.925 1.818
N -1.930 -0.931 2.512
C -1.695 -0.421 1.172
C -1.683 1.099 1.195
C -1.392 1.669 -0.188
C -0.086 1.124 -0.770
C 0.238 1.773 -2.124
C 1.681 2.252 -2.291
C 2.797 1.205 -2.320
C 3.013 0.422 -1.016
C 2.376 -0.972 -0.977
C 0.970 -1.111 -1.554
C -0.177 -0.407 -0.829
C -0.403 -0.967 0.573
H -3.555 -2.978 4.332
H -2.371 -1.770 4.872
H -1.847 -3.390 4.376
H -1.646 -0.374 3.298
H -2.528 -0.771 0.558
H -0.903 1.434 1.889
H -2.637 1.470 1.575
H -1.342 2.759 -0.133
H -2.214 1.424 -0.869
H 0.704 1.393 -0.061
H -0.027 1.093 -2.938
H -0.404 2.649 -2.251
H 1.899 2.957 -1.482
H 1.739 2.828 -3.217
H 3.719 1.740 -2.559
H 2.635 0.511 -3.149
H 2.669 1.026 -0.175
H 4.084 0.288 -0.858
H 2.397 -1.347 0.049
H 3.017 -1.645 -1.553
H 0.725 -2.176 -1.580
H 0.983 -0.789 -2.596
H -1.080 -0.632 -1.414
H 0.432 -0.688 1.226
H -0.458 -2.056 0.550

Rotational constants (GHz): 1.086, 0.262, 0.234

CC(=O)N[C@H]1CC[C@@H]2CCCCCC[C@@H]2C1, C14H25NO:

41
C14H25NO
C 2.424 -4.618 2.394
C 1.649 -3.805 1.384
O 1.293 -4.275 0.316
N 1.391 -2.520 1.736
C 0.623 -1.628 0.885
C -0.877 -1.821 1.064
C -1.643 -0.853 0.171
C -1.248 0.606 0.405
C -2.092 1.513 -0.494
C -1.671 2.988 -0.502
C -1.235 3.501 -1.876
C -0.289 2.594 -2.665
C 0.951 2.070 -1.931
C 0.806 0.734 -1.181
C 0.273 0.807 0.261
C 1.000 -0.185 1.177
H 1.841 -5.500 2.649
H 2.658 -4.066 3.302
H 3.348 -4.953 1.929
H 1.653 -2.206 2.653
H 0.888 -1.884 -0.143
H -1.128 -1.637 2.114
H -1.139 -2.854 0.836
H -1.460 -1.111 -0.876
H -2.718 -0.963 0.330
H -1.488 0.850 1.448
H -3.133 1.416 -0.179
H -2.058 1.114 -1.510
H -2.490 3.615 -0.147
H -0.859 3.142 0.208
H -2.121 3.673 -2.491
H -0.760 4.477 -1.747
H -0.837 1.739 -3.069
H 0.041 3.163 -3.537
H 1.731 1.925 -2.681
H 1.332 2.833 -1.245
H 1.800 0.283 -1.138
H 0.202 0.052 -1.786
H 0.522 1.801 0.641
H 0.739 0.036 2.219
H 2.080 -0.055 1.078

Rotational constants (GHz): 1.286, 0.239, 0.224

CS(=O)(=O)[N@]1C[C@H]1[C@H]1CO1, C5H9NO3S:

19
C5H9NO3S
C 1.505 -1.835 -0.691
S -0.040 -1.946 0.139
O 0.099 -2.724 1.325
O -1.055 -2.289 -0.814
N -0.195 -0.356 0.622
C -1.558 0.052 0.998
C -0.960 0.521 -0.272
C -0.411 1.892 -0.442
C 0.719 2.373 0.345
O 0.895 1.958 -1.016
H 1.691 -2.813 -1.127
H 2.267 -1.581 0.039
H 1.433 -1.073 -1.462
H -1.588 0.705 1.857
H -2.334 -0.698 0.927
H -1.348 0.050 -1.167
H -1.109 2.617 -0.847
H 0.830 3.437 0.510
H 1.159 1.711 1.078

Rotational constants (GHz): 2.328, 0.812, 0.737